Tautomers, computed (isolated molecules, 298.15 K, ±0.5 kcal/mol)

{"tautomer_a": "CC(=O)C=COP(=O)(O)O", "tautomer_b": "C=C(O)C=COP(=O)(O)O", "delta_h_a_to_b_kcal_per_mol": 13.0, "delta_g_a_to_b_kcal_per_mol": 12.1}